# Bond strengths (computed, gas phase, 298.15 K, ±1.8 kJ/mol)

## chloroform (ClC(Cl)Cl)

bond  radicals formed                    bond dissociation enthalpy (kJ/mol)
C-H   Cl[C](Cl)Cl + hydrogen atom ([H])  390.0
C-Cl  chlorine atom ([Cl]) + Cl[CH]Cl    310.1

## ClC(Cl)Oc1ccccc1

bond  radicals formed                           bond dissociation enthalpy (kJ/mol)
C-H   ClC(Cl)Oc1cc[c]cc1 + hydrogen atom ([H])  474.2
C-H   ClC(Cl)Oc1c[c]ccc1 + hydrogen atom ([H])  472.6
C-H   ClC(Cl)Oc1[c]cccc1 + hydrogen atom ([H])  472.3
C-O   [O]C(Cl)Cl + phenyl radical ([c]1ccccc1)  426.6
C-H   Cl[C](Cl)Oc1ccccc1 + hydrogen atom ([H])  394.7
C-Cl  chlorine atom ([Cl]) + Cl[CH]Oc1ccccc1    323.7
C-O   Cl[CH]Cl + phenoxy radical ([O]c1ccccc1)  264.2

## ClC(Cl)c1ccncc1

bond  radicals formed                          bond dissociation enthalpy (kJ/mol)
C-H   ClC(Cl)c1[c]cncc1 + hydrogen atom ([H])  475.9
C-H   ClC(Cl)c1c[c]ncc1 + hydrogen atom ([H])  449.9
C-C   Cl[CH]Cl + [c]1ccncc1                    405.4
C-H   Cl[C](Cl)c1ccncc1 + hydrogen atom ([H])  399.3
C-Cl  chlorine atom ([Cl]) + Cl[CH]c1ccncc1    279.5

## ClCC(Cl)Cl

bond  radicals formed                      bond dissociation enthalpy (kJ/mol)
C-H   Cl[CH]C(Cl)Cl + hydrogen atom ([H])  408.9
C-H   ClC[C](Cl)Cl + hydrogen atom ([H])   393.1
C-C   [CH2]Cl + Cl[CH]Cl                   351.5
C-Cl  chlorine atom ([Cl]) + [CH2]C(Cl)Cl  347.0
C-Cl  Cl[CH]CCl + chlorine atom ([Cl])     324.5